Calculated bond dissociation enthalpies (isolated molecules, 298.15 K, some bonds left out, ±2 kJ/mol):

**COCn1ncnc1C(=O)OC(C(F)F)P(C)CSC**

bond	radicals formed	bond dissociation enthalpy (kJ/mol)
C-O	[CH3] (methyl radical) + CSCP(C)C(OC(=O)c1ncnn1C[O])C(F)F	355
C-O	C[O] (methoxy radical) + [CH2]n1ncnc1C(=O)OC(C(F)F)P(C)CSC	342
C-N	[CH2]OC + CSCP(C)C(OC(=O)C1=NC=N[N]1)C(F)F	414
C-C	COCn1[c]ncn1 + CSCP(C)C(O[C]=O)C(F)F	464
C-O	COCn1ncnc1[C]=O + CSCP(C)C([O])C(F)F	381
C-O	COCn1ncnc1C([O])=O + CSCP(C)[CH]C(F)F	353
C-C	COCn1ncnc1C(=O)O[CH]P(C)CSC + F[CH]F	367
C-F	COCn1ncnc1C(=O)OC([CH]F)P(C)CSC + [F] (fluorine atom)	497
C-P	COCn1ncnc1C(=O)O[CH]C(F)F + C[P]CSC	300
C-P	COCn1ncnc1C(=O)OC([P]CSC)C(F)F + [CH3] (methyl radical)	316
C-P	COCn1ncnc1C(=O)OC([P]C)C(F)F + [CH2]SC	283
C-S	[CH2]P(C)C(OC(=O)c1ncnn1COC)C(F)F + C[S]	294
C-S	COCn1ncnc1C(=O)OC(C(F)F)P(C)C[S] + [CH3] (methyl radical)	308
C-H	[CH2]OCn1ncnc1C(=O)OC(C(F)F)P(C)CSC + [H] (hydrogen atom)	416
C-H	CO[CH]n1ncnc1C(=O)OC(C(F)F)P(C)CSC + [H] (hydrogen atom)	403
C-H	COCn1n[c]nc1C(=O)OC(C(F)F)P(C)CSC + [H] (hydrogen atom)	497
C-H	COCn1ncnc1C(=O)O[C](C(F)F)P(C)CSC + [H] (hydrogen atom)	413
C-H	COCn1ncnc1C(=O)OC([C](F)F)P(C)CSC + [H] (hydrogen atom)	426
C-H	[CH2]P(CSC)C(OC(=O)c1ncnn1COC)C(F)F + [H] (hydrogen atom)	412
C-H	COCn1ncnc1C(=O)OC(C(F)F)P(C)[CH]SC + [H] (hydrogen atom)	376
C-H	[CH2]SCP(C)C(OC(=O)c1ncnn1COC)C(F)F + [H] (hydrogen atom)	395

**NC(=O)N1CCC(CO)CC1=O**

bond	radicals formed	bond dissociation enthalpy (kJ/mol)
C-N	[NH2] (amino radical) + O=[C]N1CCC(CO)CC1=O	432
C-N	N[C]=O + O=C1CC(CO)CC[N]1	418
C-C	NC(=O)N1CC[CH]CC1=O + [CH2]O	353
C-O	[CH2]C1CCN(C(N)=O)C(=O)C1 + [OH] (hydroxyl radical)	396
N-H	[NH]C(=O)N1CCC(CO)CC1=O + [H] (hydrogen atom)	478
C-H	NC(=O)N1[CH]CC(CO)CC1=O + [H] (hydrogen atom)	393
C-H	NC(=O)N1C[CH]C(CO)CC1=O + [H] (hydrogen atom)	413
C-H	NC(=O)N1CC[C](CO)CC1=O + [H] (hydrogen atom)	405
C-H	NC(=O)N1CCC([CH]O)CC1=O + [H] (hydrogen atom)	399
O-H	NC(=O)N1CCC(C[O])CC1=O + [H] (hydrogen atom)	442
C-H	NC(=O)N1CCC(CO)[CH]C1=O + [H] (hydrogen atom)	387

**NC1CCC(C(F)(F)F)C1**

bond	radicals formed	bond dissociation enthalpy (kJ/mol)
C-N	[NH2] (amino radical) + FC(F)(F)C1C[CH]CC1	356
C-C	NC1C[CH]CC1 + F[C](F)F	418
C-F	NC1CCC([C](F)F)C1 + [F] (fluorine atom)	536
N-H	[NH]C1CCC(C(F)(F)F)C1 + [H] (hydrogen atom)	424
C-H	N[C]1CCC(C(F)(F)F)C1 + [H] (hydrogen atom)	383
C-H	NC1[CH]CC(C(F)(F)F)C1 + [H] (hydrogen atom)	413
C-H	NC1C[CH]C(C(F)(F)F)C1 + [H] (hydrogen atom)	414
C-H	NC1CC[C](C(F)(F)F)C1 + [H] (hydrogen atom)	412
C-H	NC1[CH]C(C(F)(F)F)CC1 + [H] (hydrogen atom)	417

**C#Cc1cccc2ccc(Cl)cc12**

bond	radicals formed	bond dissociation enthalpy (kJ/mol)
C-C	[C]#C + Clc1ccc2ccc[c]c2c1	589
C-Cl	C#Cc1cccc2cc[c]cc12 + [Cl] (chlorine atom)	406
C-H	[C]#Cc1cccc2ccc(Cl)cc12 + [H] (hydrogen atom)	542
C-H	C#Cc1[c]ccc2ccc(Cl)cc12 + [H] (hydrogen atom)	477
C-H	C#Cc1c[c]cc2ccc(Cl)cc12 + [H] (hydrogen atom)	474
C-H	C#Cc1cc[c]c2ccc(Cl)cc12 + [H] (hydrogen atom)	475
C-H	C#Cc1cccc2[c]cc(Cl)cc12 + [H] (hydrogen atom)	475
C-H	C#Cc1cccc2c[c]c(Cl)cc12 + [H] (hydrogen atom)	480
C-H	C#Cc1cccc2ccc(Cl)[c]c12 + [H] (hydrogen atom)	484

**CC1CN(C#N)CCO1**

bond	radicals formed	bond dissociation enthalpy (kJ/mol)
C-C	[CH3] (methyl radical) + N#CN1C[CH]OCC1	379
C-N	CC1C[N]CCO1 + [C]#N	459
C-H	[CH2]C1CN(C#N)CCO1 + [H] (hydrogen atom)	432
C-H	C[C]1CN(C#N)CCO1 + [H] (hydrogen atom)	404
C-H	CC1[CH]N(C#N)CCO1 + [H] (hydrogen atom)	402
C-H	CC1CN(C#N)[CH]CO1 + [H] (hydrogen atom)	401
C-H	CC1CN(C#N)C[CH]O1 + [H] (hydrogen atom)	408

**COC(Cc1ccc(C#N)cc1)(OC)C(C)=O**

bond	radicals formed	bond dissociation enthalpy (kJ/mol)
C-O	C[O] (methoxy radical) + CO[C](Cc1ccc(C#N)cc1)C(C)=O	317
C-C	CO[C](OC)C(C)=O + [CH2]c1ccc(C#N)cc1	262
C-C	[CH2]C(OC)(OC)C(C)=O + N#Cc1cc[c]cc1	439
C-C	COC(Cc1cc[c]cc1)(OC)C(C)=O + [C]#N	561
C-C	CO[C](Cc1ccc(C#N)cc1)OC + C[C]=O (acetyl radical)	327
C-C	COC([C]=O)(Cc1ccc(C#N)cc1)OC + [CH3] (methyl radical)	363
C-H	[CH2]OC(Cc1ccc(C#N)cc1)(OC)C(C)=O + [H] (hydrogen atom)	409
C-H	COC([CH]c1ccc(C#N)cc1)(OC)C(C)=O + [H] (hydrogen atom)	373
C-H	COC(Cc1[c]cc(C#N)cc1)(OC)C(C)=O + [H] (hydrogen atom)	471
C-H	COC(Cc1c[c]c(C#N)cc1)(OC)C(C)=O + [H] (hydrogen atom)	479
C-H	[CH2]C(=O)C(Cc1ccc(C#N)cc1)(OC)OC + [H] (hydrogen atom)	405

**CC(=O)BCC(C)C**

bond	radicals formed	bond dissociation enthalpy (kJ/mol)
C-C	[CH3] (methyl radical) + CC(C)CB[C]=O	229
C-B	C[C]=O (acetyl radical) + [BH]CC(C)C	372
C-C	[CH2]BC(C)=O + C[CH]C (isopropyl radical)	331
C-H	[CH2]C(=O)BCC(C)C + [H] (hydrogen atom)	400
C-H	CC(=O)B[CH]C(C)C + [H] (hydrogen atom)	375
C-H	[CH2]C(C)CBC(C)=O + [H] (hydrogen atom)	427

**CS(=O)(=O)C1CCN(C(F)(F)F)C(=O)C1**

bond	radicals formed	bond dissociation enthalpy (kJ/mol)
C-S	[CH3] (methyl radical) + O=C1CC([S](=O)=O)CCN1C(F)(F)F	303
C-S	C[S](=O)=O + O=C1C[CH]CCN1C(F)(F)F	294
C-N	CS(=O)(=O)C1CC[N]C(=O)C1 + F[C](F)F	413
C-F	CS(=O)(=O)C1CCN([C](F)F)C(=O)C1 + [F] (fluorine atom)	520
C-H	[CH2]S(=O)(=O)C1CCN(C(F)(F)F)C(=O)C1 + [H] (hydrogen atom)	439
C-H	CS(=O)(=O)[C]1CCN(C(F)(F)F)C(=O)C1 + [H] (hydrogen atom)	407
C-H	CS(=O)(=O)C1[CH]CN(C(F)(F)F)C(=O)C1 + [H] (hydrogen atom)	414
C-H	CS(=O)(=O)C1C[CH]N(C(F)(F)F)C(=O)C1 + [H] (hydrogen atom)	394
C-H	CS(=O)(=O)C1[CH]C(=O)N(C(F)(F)F)CC1 + [H] (hydrogen atom)	393